Relaxed molecules, calculated positions (Å). Atoms in the order of the SMILES, hydrogens last

# O=C(OC[C@H]1CO1)OC[N+](=O)[O-]

O1: at (-0.110, -1.075, -0.744)
C2: at (0.827, -0.595, -0.174)
O3: at (1.007, -0.461, 1.127)
C4: at (-0.121, -0.846, 1.939)
C5: at (-1.096, 0.289, 2.031)
C6: at (-2.294, 0.312, 1.199)
O7: at (-2.358, -0.077, 2.579)
O8: at (1.936, -0.109, -0.784)
C9: at (1.837, -0.053, -2.163)
N10: at (0.996, 1.128, -2.596)
O11: at (0.432, 1.785, -1.746)
O12: at (0.961, 1.306, -3.801)
H13: at (-0.601, -1.729, 1.523)
H14: at (0.306, -1.074, 2.911)
H15: at (-0.691, 1.226, 2.399)
H16: at (-2.762, 1.260, 0.975)
H17: at (-2.450, -0.489, 0.489)
H18: at (1.354, -0.922, -2.597)
H19: at (2.826, 0.120, -2.570)

# CS[C@H]1O[C@H]1C(C)=O

C1: at (-0.278, 0.167, -2.782)
S2: at (0.064, -0.873, -1.348)
C3: at (1.047, 0.287, -0.444)
O4: at (0.405, 1.330, 0.290)
C5: at (1.059, 0.294, 1.023)
C6: at (0.207, -0.645, 1.838)
C7: at (-1.267, -0.380, 1.908)
O8: at (0.760, -1.542, 2.432)
H9: at (-0.858, -0.436, -3.476)
H10: at (-0.856, 1.039, -2.490)
H11: at (0.649, 0.470, -3.264)
H12: at (1.944, 0.614, -0.959)
H13: at (1.983, 0.577, 1.515)
H14: at (-1.692, -0.380, 0.907)
H15: at (-1.737, -1.134, 2.529)
H16: at (-1.431, 0.615, 2.323)

# COCC(=O)/C=C/CN

C1: at (-1.175, 2.964, 1.230)
O2: at (-0.707, 1.718, 0.764)
C3: at (-0.961, 0.697, 1.694)
C4: at (-0.464, -0.650, 1.202)
O5: at (-0.633, -1.615, 1.920)
C6: at (0.198, -0.722, -0.119)
C7: at (0.647, -1.895, -0.577)
C8: at (1.335, -2.113, -1.891)
N9: at (1.533, -0.964, -2.755)
H10: at (-0.680, 3.244, 2.165)
H11: at (-2.255, 2.940, 1.399)
H12: at (-0.946, 3.702, 0.468)
H13: at (-0.467, 0.901, 2.650)
H14: at (-2.035, 0.600, 1.892)
H15: at (0.297, 0.194, -0.682)
H16: at (0.508, -2.769, 0.052)
H17: at (2.309, -2.566, -1.692)
H18: at (0.775, -2.870, -2.445)
H19: at (0.646, -0.541, -2.990)
H20: at (2.078, -0.255, -2.283)

# CC(=O)C/C(CS(C)(=O)=O)=N\O

C1: at (-2.035, 2.022, -0.715)
C2: at (-1.133, 0.836, -0.889)
O3: at (-0.233, 0.811, -1.696)
C4: at (-1.427, -0.349, 0.027)
C5: at (-0.271, -1.288, 0.143)
C6: at (0.666, -1.204, 1.306)
S7: at (1.545, 0.348, 1.428)
C8: at (2.510, 0.412, -0.042)
O9: at (2.419, 0.246, 2.557)
O10: at (0.567, 1.402, 1.380)
N11: at (0.009, -2.203, -0.705)
O12: at (-0.920, -2.241, -1.744)
H13: at (-1.895, 2.720, -1.533)
H14: at (-1.771, 2.504, 0.228)
H15: at (-3.077, 1.711, -0.650)
H16: at (-2.284, -0.872, -0.403)
H17: at (-1.712, 0.033, 1.006)
H18: at (0.134, -1.253, 2.258)
H19: at (1.405, -2.000, 1.265)
H20: at (3.216, -0.413, -0.032)
H21: at (3.036, 1.363, 0.000)
H22: at (1.847, 0.376, -0.904)
H23: at (-0.593, -2.961, -2.287)

# CC(=O)N[C@H](S)c1ccccc1

C1: at (-1.364, 1.071, -3.374)
C2: at (-1.168, 1.512, -1.947)
O3: at (-1.607, 2.568, -1.522)
N4: at (-0.480, 0.655, -1.145)
C5: at (-0.167, 1.012, 0.219)
S6: at (1.119, 2.316, 0.340)
C7: at (0.298, -0.197, 0.983)
C8: at (1.515, -0.805, 0.675)
C9: at (1.930, -1.933, 1.373)
C10: at (1.134, -2.459, 2.385)
C11: at (-0.078, -1.855, 2.696)
C12: at (-0.495, -0.729, 1.996)
H13: at (-0.870, 0.129, -3.601)
H14: at (-2.431, 0.970, -3.559)
H15: at (-0.983, 1.849, -4.030)
H16: at (-0.014, -0.139, -1.547)
H17: at (-1.069, 1.422, 0.664)
H18: at (0.379, 3.235, -0.293)
H19: at (2.147, -0.381, -0.095)
H20: at (2.878, -2.394, 1.133)
H21: at (1.460, -3.333, 2.931)
H22: at (-0.699, -2.258, 3.484)
H23: at (-1.438, -0.256, 2.237)

# O=C(O)CC[C@H](O)[C@@H](O)CCO

O1: at (2.536, -0.853, 1.703)
C2: at (1.665, -1.437, 2.297)
O3: at (1.721, -1.645, 3.628)
C4: at (0.422, -2.026, 1.696)
C5: at (0.273, -1.717, 0.216)
C6: at (-0.038, -0.255, -0.054)
O7: at (-1.243, 0.052, 0.639)
C8: at (-0.220, 0.000, -1.556)
O9: at (-1.467, -0.524, -1.977)
C10: at (-0.079, 1.462, -1.986)
C11: at (-1.133, 2.421, -1.468)
O12: at (-1.034, 2.682, -0.062)
H13: at (2.552, -1.254, 3.927)
H14: at (0.465, -3.102, 1.871)
H15: at (-0.434, -1.655, 2.257)
H16: at (-0.536, -2.322, -0.196)
H17: at (1.189, -1.983, -0.311)
H18: at (0.783, 0.363, 0.318)
H19: at (-1.308, 1.019, 0.663)
H20: at (0.555, -0.562, -2.083)
H21: at (-2.041, -0.469, -1.202)
H22: at (-0.134, 1.480, -3.077)
H23: at (0.918, 1.824, -1.713)
H24: at (-2.126, 2.006, -1.619)
H25: at (-1.078, 3.364, -2.014)
H26: at (-0.205, 3.134, 0.104)